Electron affinities of radicals (calculated, gas phase, 298.15 K, ±0.02 eV)

| radical | anion | electron affinity (eV) |
| --- | --- | --- |
| N#Cc1c([S])cccc1S | N#Cc1c([S-])cccc1S | 3.068 |
| N#Cc1cccc(C[O])c1Cl | N#Cc1cccc(C[O-])c1Cl | 2.718 |